Relaxed molecules, calculated positions (Å). Atoms in the order of the SMILES, hydrogens last

11
C3H2ClN3O2
O 2.744 0.254 0.166
N 1.968 -0.669 -0.048
O 2.272 -1.826 -0.264
C 0.563 -0.318 -0.038
C 0.042 0.964 0.198
C -1.311 0.751 0.094
Cl -2.626 1.813 0.248
N -1.497 -0.561 -0.180
N -0.351 -1.244 -0.266
H 0.567 1.875 0.406
H -2.373 -1.037 -0.313

Bonds of each atom but hydrogen, with their lengths:
O1: N2 1.225
N2: O1 1.225, O3 1.216, C4 1.448
O3: N2 1.216
C4: N2 1.448, C5 1.404, N9 1.321
C5: C4 1.404, C6 1.374, H10 1.072
C6: C5 1.374, Cl7 1.697, N8 1.353
Cl7: C6 1.697
N8: C6 1.353, N9 1.337, H11 1.006
N9: C4 1.321, N8 1.337

Double bond: O1=N2
Aromatic bonds: C4:C5, C4:N9, C5:C6, C6:N8, N8:N9

SMILES: O=[N+]([O-])c1cc(Cl)[nH]n1


17
C6H7F3O
O -2.462 0.792 -0.047
C -1.424 1.561 0.476
C -0.491 2.135 -0.519
C -0.004 1.032 0.410
C 0.235 -0.301 -0.148
C 1.206 -1.113 0.267
C 1.429 -2.464 -0.312
F 0.564 -2.765 -1.285
F 2.662 -2.579 -0.828
F 1.320 -3.420 0.624
H -2.701 0.125 0.601
H -1.679 2.157 1.343
H -0.107 3.130 -0.367
H -0.667 1.847 -1.545
H 0.652 1.331 1.216
H -0.429 -0.628 -0.939
H 1.897 -0.840 1.053

Bonds of each atom but hydrogen, with their lengths:
O1: C2 1.394, H11 0.960
C2: O1 1.394, C3 1.480, C4 1.517, H12 1.083
C3: C2 1.480, C4 1.522, H13 1.077, H14 1.080
C4: C2 1.517, C3 1.522, C5 1.465, H15 1.081
C5: C4 1.465, C6 1.332, H16 1.083
C6: C5 1.332, C7 1.487, H17 1.082
C7: C6 1.487, F8 1.336, F9 1.342, F10 1.342
F8: C7 1.336
F9: C7 1.342
F10: C7 1.342

Double bond: C5=C6

SMILES: O[C@@H]1C[C@@H]1/C=C/C(F)(F)F


15
C4H7F2NO
C -1.321 -1.262 -0.832
O -0.695 -0.523 0.220
C 0.345 0.297 -0.052
C 0.863 0.423 -1.455
F -0.143 0.841 -2.314
N 0.924 0.941 0.871
C 0.441 0.748 2.201
F 1.253 1.444 3.066
H -1.953 -1.989 -0.333
H -1.921 -0.608 -1.457
H -0.588 -1.786 -1.442
H 1.243 -0.528 -1.828
H 1.655 1.165 -1.449
H 0.466 -0.302 2.494
H -0.572 1.137 2.309

Bonds of each atom but hydrogen, with their lengths:
C1: O2 1.430, H9 1.085, H10 1.086, H11 1.088
O2: C1 1.430, C3 1.352
C3: O2 1.352, C4 1.501, N6 1.266
C4: C3 1.501, F5 1.387, H12 1.090, H13 1.085
F5: C4 1.387
N6: C3 1.266, C7 1.428
C7: N6 1.428, F8 1.375, H14 1.090, H15 1.090
F8: C7 1.375

Double bond: C3=N6

SMILES: CO/C(CF)=N\CF